**Calculated heats of reaction (isolated molecules, 298.15 K, machine-learned potential, ±0.6 kcal/mol)**

reaction,type,ΔH (kcal/mol),Gibbs energy of reaction (kcal/mol)
Oc1ccc(Br)o1 + O[N+](=O)[O-] (nitric acid) = O=[N+]([O-])c1cc(Br)oc1O + O (water),nitration of the aromatic ring with nitric acid,-32.9,-30.5
Oc1ccc(Br)o1 + Cl (hydrogen chloride) = Oc1ccc(Cl)o1 + Br (hydrogen bromide),exchange of bromine for chlorine,0.8,0.7
Oc1ccc(Br)o1 + O[N+](=O)[O-] (nitric acid) = O=[N+]([O-])c1cc(O)oc1Br + O (water),nitration of the aromatic ring with nitric acid,-24.7,-23.4
Oc1ccc(Br)o1 + ClCl (chlorine) = Oc1cc(Cl)c(Br)o1 + Cl (hydrogen chloride),chlorination of the aromatic ring,-25.8,-25.4
Oc1ccc(Br)o1 + ClCl (chlorine) = Oc1oc(Br)cc1Cl + Cl (hydrogen chloride),chlorination of the aromatic ring,-25.4,-24.6
CC(C)C1COC(=O)C1 + C (methane) = CC (ethane) + CCC1COC(=O)C1,exchange of groups with methane,4.4,3.3
CC(C)C1COC(=O)C1 + ClCl (chlorine) = CC(C)(Cl)C1COC(=O)C1 + Cl (hydrogen chloride),chlorination of a saturated carbon,-32.5,-31.5
CC(C)C1COC(=O)C1 + ClCl (chlorine) = CC(CCl)C1COC(=O)C1 + Cl (hydrogen chloride),chlorination of a saturated carbon,-28.2,-27.6